# Heats of reaction, calculated (isolated molecules, 298.15 K, ±4 kJ/mol)

reaction	type	reaction enthalpy (kJ/mol)
O=[N+]([O-])c1ccc2c(c1)CCCCS2 + chlorine (ClCl) -> O=[N+]([O-])c1cc(Cl)c2c(c1)CCCCS2 + hydrogen chloride (Cl)	chlorination of the aromatic ring	-110.0
O=[N+]([O-])c1ccc2c(c1)CCCCS2 + chlorine (ClCl) -> O=[N+]([O-])c1ccc2c(c1)CCCC(Cl)S2 + hydrogen chloride (Cl)	chlorination of a saturated carbon	-118.4
O=[N+]([O-])c1ccc2c(c1)CCCCS2 + nitric acid (O[N+](=O)[O-]) -> O=[N+]([O-])c1cc2c(cc1[N+](=O)[O-])SCCCC2 + water (O)	nitration of the aromatic ring with nitric acid	-80.1
O=[N+]([O-])c1ccc2c(c1)CCCCS2 + nitric acid (O[N+](=O)[O-]) -> O=[N+]([O-])c1cc2c(c([N+](=O)[O-])c1)SCCCC2 + water (O)	nitration of the aromatic ring with nitric acid	-97.0
O=[N+]([O-])c1ccc2c(c1)CCCCS2 + chlorine (ClCl) -> O=[N+]([O-])c1ccc2c(c1)C(Cl)CCCS2 + hydrogen chloride (Cl)	chlorination of a saturated carbon	-115.6
O=[N+]([O-])c1ccc2c(c1)CCCCS2 + hydrogen peroxide (OO) -> O=[N+]([O-])c1ccc2c(c1)CCCCS2=O + water (O)	oxidation of the sulfur atom with hydrogen peroxide	-205.9
O=[N+]([O-])c1ccc2c(c1)CCCCS2 + 3 hydrogen ([H][H]) -> Nc1ccc2c(c1)CCCCS2 + 2 water (O)	reduction of the nitro group with hydrogen	-457.3
O=[N+]([O-])c1ccc2c(c1)CCCCS2 + chlorine (ClCl) -> O=[N+]([O-])c1ccc2c(c1Cl)CCCCS2 + hydrogen chloride (Cl)	chlorination of the aromatic ring	-88.5